Calculated proton affinities (isolated molecules, 298.15 K, from a machine-learned potential, ±2 kJ/mol)

**CCCC(C)(C)OC(C)=O**

ion formed	atom	proton affinity (kJ/mol)
CCCC(C)(C)OC(C)=[OH+]	O	855.5
CCCC(C)(C)[OH+]C(C)=O	O	790.6

**COC(=O)C1CCN(C=O)C(=O)C1**

ion formed	atom	proton affinity (kJ/mol)
COC(=O)C1CCN(C=O)C(=[OH+])C1	O	888.1
COC(=O)C1CCN(C=[OH+])C(=O)C1	O	878.6
COC(=[OH+])C1CCN(C=O)C(=O)C1	O	795.7
C[OH+]C(=O)C1CCN(C=O)C(=O)C1	O	715.6

**NC1CCN(C(F)(F)F)CC1**

ion formed	atom	proton affinity (kJ/mol)
[NH3+]C1CCN(C(F)(F)F)CC1	N	909.8

**CC(=O)COCOCOC(F)(F)F**

ion formed	atom	proton affinity (kJ/mol)
CC(=[OH+])COCOCOC(F)(F)F	O	860.7
CC(=O)C[OH+]COCOC(F)(F)F	O	830.0